Conformers (computed, gas phase, atoms numbered as in the SMILES, hydrogens last, from a machine-learned potential, ±0.1 kcal/mol)

**C=Cc1cc([N+](=O)[O-])ccc1C(=O)Nc1cnncn1**

conformer  shape                                                                                                  ΔE (kcal/mol)
1          C1-C2-C3-C4 38°; C4-C5-N6-O7 179°; C10-C11-C12-O13 38°; C11-C12-N14-C15 180°; C12-N14-C15-C16 2°       0.00
2          C1-C2-C3-C4 -28°; C4-C5-N6-O7 -178°; C10-C11-C12-O13 -131°; C11-C12-N14-C15 -177°; C12-N14-C15-C16 4°  0.52
3          C1-C2-C3-C4 -25°; C4-C5-N6-O7 1°; C10-C11-C12-O13 134°; C11-C12-N14-C15 180°; C12-N14-C15-C16 -9°      0.68
4          C1-C2-C3-C4 -142°; C4-C5-N6-O7 179°; C10-C11-C12-O13 50°; C11-C12-N14-C15 -176°; C12-N14-C15-C16 -8°   1.15
5          C1-C2-C3-C4 35°; C4-C5-N6-O7 0°; C10-C11-C12-O13 57°; C11-C12-N14-C15 9°; C12-N14-C15-C16 26°          3.67

**C#CC[SiH2]OC[SiH3]**

conformer  shape                                                      ΔE (kcal/mol)
1          C2-C3-Si4-O5 -180°; C3-Si4-O5-C6 180°; Si4-O5-C6-Si7 180°  0.00
2          C2-C3-Si4-O5 66°; C3-Si4-O5-C6 -73°; Si4-O5-C6-Si7 -165°   0.10
3          C2-C3-Si4-O5 66°; C3-Si4-O5-C6 -78°; Si4-O5-C6-Si7 179°    0.13
4          C2-C3-Si4-O5 -178°; C3-Si4-O5-C6 -70°; Si4-O5-C6-Si7 179°  0.34